Bond lengths and angles (calculated, isolated molecules, atoms numbered as in the SMILES, hydrogens last)

N#CC(N)(CO)CO

| bond | length (Å) |
| --- | --- |
| N1#C2 | 1.157 |
| C2-C3 | 1.479 |
| C3-N4 | 1.458 |
| C3-C5 | 1.537 |
| C5-O6 | 1.404 |
| C3-C7 | 1.523 |
| C7-O8 | 1.417 |

| angle | value (degrees) |
| --- | --- |
| N1-C2-C3 | 177.1 |
| C2-C3-N4 | 112.8 |
| C2-C3-C5 | 108.2 |
| C2-C3-C7 | 109.5 |
| N4-C3-C5 | 107.7 |
| N4-C3-C7 | 108.6 |
| C5-C3-C7 | 110.2 |
| C3-C5-O6 | 110.6 |
| C3-C7-O8 | 107.2 |

COCc1cccnc1Cc1ccccc1

| bond | length (Å) |
| --- | --- |
| C1-O2 | 1.412 |
| O2-C3 | 1.416 |
| C3-C4 | 1.508 |
| C4:C5 | 1.387 |
| C5:C6 | 1.390 |
| C6:C7 | 1.384 |
| C7:N8 | 1.338 |
| N8:C9 | 1.336 |
| C9-C10 | 1.508 |
| C10-C11 | 1.512 |
| C11:C12 | 1.393 |
| C12:C13 | 1.392 |
| C13:C14 | 1.389 |
| C14:C15 | 1.392 |
| C15:C16 | 1.389 |
| C9:C4 | 1.407 |
| C16:C11 | 1.396 |

| angle | value (degrees) |
| --- | --- |
| C1-O2-C3 | 112.3 |
| O2-C3-C4 | 113.7 |
| C3-C4-C5 | 120.4 |
| C3-C4-C9 | 121.7 |
| C5-C4-C9 | 117.9 |
| C4-C5-C6 | 119.9 |
| C5-C6-C7 | 117.9 |
| C6-C7-N8 | 123.5 |
| C7-N8-C9 | 118.4 |
| N8-C9-C10 | 116.0 |
| N8-C9-C4 | 122.4 |
| C10-C9-C4 | 121.6 |
| C9-C10-C11 | 112.3 |
| C10-C11-C12 | 120.8 |

C#CN(N)c1c(Br)cc2ncncc2c1S

| bond | length (Å) |
| --- | --- |
| C1#C2 | 1.206 |
| C2-N3 | 1.352 |
| N3-N4 | 1.424 |
| N3-C5 | 1.424 |
| C5:C6 | 1.421 |
| C6-Br7 | 1.885 |
| C6:C8 | 1.366 |
| C8:C9 | 1.412 |
| C9:N10 | 1.361 |
| N10:C11 | 1.310 |
| C11:N12 | 1.358 |
| N12:C13 | 1.313 |
| C13:C14 | 1.414 |
| C14:C15 | 1.425 |
| C15-S16 | 1.754 |
| C15:C5 | 1.383 |
| C14:C9 | 1.410 |

| angle | value (degrees) |
| --- | --- |
| C1-C2-N3 | 176.5 |
| C2-N3-N4 | 118.0 |
| C2-N3-C5 | 117.7 |
| N4-N3-C5 | 114.2 |
| N3-C5-C6 | 121.5 |
| N3-C5-C15 | 119.3 |
| C6-C5-C15 | 119.2 |
| C5-C6-Br7 | 119.0 |
| C5-C6-C8 | 122.7 |
| Br7-C6-C8 | 118.3 |
| C6-C8-C9 | 118.6 |
| C8-C9-N10 | 118.7 |
| C8-C9-C14 | 120.1 |
| N10-C9-C14 | 121.3 |